Isomers, calculated (gas phase, 298.15 K):

C8H11NO2S (±0.01 eV):

isomer: relative enthalpy (eV)
- C=C[C@@H](S/C=C/C(N)=O)[C@@H]1CO1: 0.000
- C=C[C@@H](S/C=C/C(N)=O)[C@H]1CO1: 0.003
- C=C[C@@H](S/C=C\C(N)=O)[C@@H]1CO1: 0.006
- C=C[C@@H](S/C=C\C(N)=O)[C@H]1CO1: 0.099

C8H12O5S (±0.01 eV):

- COC(=O)C/C=C/C(=O)CS(C)(=O)=O: 0.000
- COC(=O)C/C=C\C(=O)CS(C)(=O)=O: 0.027

C9H8O4S (±0.01 eV):

- O=C(O)[C@@H]1C(=O)OC[C@H]1c1cccs1: 0.000
- O=C(O)[C@@H]1C(=O)OC[C@@H]1c1cccs1: 0.054

C11H20N2O3S (±0.012 eV):

- CO[C@@H]1N(C(=O)O)N[C@@H]2CC[C@H](C)C[C@]12SC: 0.000
- CO[C@@H]1N(C(=O)O)N[C@@H]2CC[C@@H](C)C[C@@]12SC: 0.058
- CO[C@@H]1N(C(=O)O)N[C@H]2CC[C@@H](C)C[C@]21SC: 0.065
- CO[C@@H]1N(C(=O)O)N[C@@H]2CC[C@H](C)C[C@@]12SC: 0.244

C5H9FN2O2 (±0.02 eV):

- CC(=O)NC[C@@H](F)C(N)=O: 0.000
- CO/C(CF)=N/CC(N)=O: 1.347
- CC(=O)N[C@@H](CCF)N=O: 2.906
- CC(=O)NC[C@@H](CF)N=O: 2.980

C6H7NO2S2 (±0.02 eV):

- CSc1nc(OC(C)=O)cs1: 0.000
- COC(=O)c1nc(SC)cs1: 0.184
- CS(=O)(=O)c1cccnc1S: 0.582
- CS(=O)(=O)c1ccncc1S: 0.677
- C=Cc1csc(S(C)(=O)=O)n1: 1.180

C12H13NO4 (±0.012 eV):

- CC(=O)O[C@@H]1C(=O)OC[C@@H]1c1ccc(N)cc1: 0.000
- CC(=O)O[C@@H]1C(=O)OC[C@H]1c1ccc(N)cc1: 0.013

C17H26N2O2S2 (±0.04 eV):

- O=S(=O)(N[C@@H]1CCCC[C@H]2CCCC[C@@H]21)[C@@H]1Cc2sccc2N1: 0.000
- O=S(=O)(c1ccn[nH]1)[C@@H]1CC[C@H]2CCC[C@@]23SCCCCC[C@@H]13: 0.523
- CC(C)[C@@H]1CCC[C@H]1S[C@]1(CC(=O)c2csnn2)CCCCO1: 0.746